Calculated bond strengths (isolated molecules, 298.15 K, some bonds left out, ±0.02 eV)

CSc1ncccc1C(F)(F)F:

bond	radicals formed	bond dissociation enthalpy (eV)
C-S	[CH3] + FC(F)(F)c1cccnc1[S]	3.295
C-S	C[S] + FC(F)(F)c1[c]nccc1	3.607
C-C	CSc1[c]cccn1 + F[C](F)F	4.685
C-F	CSc1ncccc1[C](F)F + [F]	5.128
C-H	[CH2]Sc1ncccc1C(F)(F)F + [H]	4.129
C-H	CSc1n[c]ccc1C(F)(F)F + [H]	4.675
C-H	CSc1nc[c]cc1C(F)(F)F + [H]	4.975
C-H	CSc1ncc[c]c1C(F)(F)F + [H]	4.918

COC(=O)c1cnc(C(=O)OC)cn1:

bond	radicals formed	bond dissociation enthalpy (eV)
C-O	[CH3] + COC(=O)c1cnc(C([O])=O)cn1	3.861
C-O	C[O] + COC(=O)c1cnc([C]=O)cn1	4.388
C-C	CO[C]=O + COC(=O)c1cn[c]cn1	4.313
C-H	[CH2]OC(=O)c1cnc(C(=O)OC)cn1 + [H]	4.310
C-H	COC(=O)c1[c]nc(C(=O)OC)cn1 + [H]	4.738

C=CCOC(=O)C(N)C(=O)OC:

bond	radicals formed	bond dissociation enthalpy (eV)
C-C	[CH]=C + [CH2]OC(=O)C(N)C(=O)OC	4.354
C-O	C=CC[O] + COC(=O)C(N)[C]=O	4.330
C-C	C=CCO[C]=O + COC(=O)[CH]N	3.108
C-N	C=CCOC(=O)[CH]C(=O)OC + [NH2]	3.552
C-C	C=CCOC(=O)[CH]N + CO[C]=O	3.118
C-O	C=CCOC(=O)C(N)[C]=O + C[O]	4.336
C-H	[CH]=CCOC(=O)C(N)C(=O)OC + [H]	4.860
C-H	C=[C]COC(=O)C(N)C(=O)OC + [H]	4.765
C-H	C=C[CH]OC(=O)C(N)C(=O)OC + [H]	3.634
C-H	C=CCOC(=O)[C](N)C(=O)OC + [H]	3.237
N-H	C=CCOC(=O)C([NH])C(=O)OC + [H]	4.476
C-H	[CH2]OC(=O)C(N)C(=O)OCC=C + [H]	4.353

O=C(O)C1C(Cl)OCCNC1C(F)F:

bond	radicals formed	bond dissociation enthalpy (eV)
C-O	O=[C]C1C(Cl)OCCNC1C(F)F + [OH]	4.803
C-C	O=[C]O + FC(F)C1[CH]C(Cl)OCCN1	3.738
C-Cl	O=C(O)C1[CH]OCCNC1C(F)F + [Cl]	3.533
C-C	O=C(O)C1[CH]NCCOC1Cl + F[CH]F	3.730
C-F	O=C(O)C1C([CH]F)NCCOC1Cl + [F]	5.232
O-H	[O]C(=O)C1C(Cl)OCCNC1C(F)F + [H]	4.631
C-H	O=C(O)[C]1C(Cl)OCCNC1C(F)F + [H]	4.079
C-H	O=C(O)C1[C](Cl)OCCNC1C(F)F + [H]	4.188
C-H	O=C(O)C1C(Cl)O[CH]CNC1C(F)F + [H]	4.260
C-H	O=C(O)C1C(Cl)OC[CH]NC1C(F)F + [H]	4.026
N-H	O=C(O)C1C(Cl)OCC[N]C1C(F)F + [H]	4.191
C-H	O=C(O)C1[C](C(F)F)NCCOC1Cl + [H]	3.971
C-H	O=C(O)C1C(Cl)OCCNC1[C](F)F + [H]	4.470

FC(F)(F)c1ccc(CS)cc1:

bond	radicals formed	bond dissociation enthalpy (eV)
C-F	[F] + F[C](F)c1ccc(CS)cc1	5.160
C-C	F[C](F)F + SCc1cc[c]cc1	4.802
C-C	FC(F)(F)c1cc[c]cc1 + [CH2]S	4.191
C-S	[CH2]c1ccc(C(F)(F)F)cc1 + [SH]	2.692
C-H	FC(F)(F)c1[c]cc(CS)cc1 + [H]	4.951
C-H	FC(F)(F)c1c[c]c(CS)cc1 + [H]	4.915
C-H	FC(F)(F)c1ccc([CH]S)cc1 + [H]	3.623
S-H	FC(F)(F)c1ccc(C[S])cc1 + [H]	3.798

CC(C)(CCc1ccon1)CSC1CCC2CCCNC21:

bond	radicals formed	bond dissociation enthalpy (eV)
C-C	[CH3] + C[C](CCc1ccon1)CSC1CCC2CCCNC21	3.749
C-C	C[C](C)CSC1CCC2CCCNC21 + [CH2]Cc1ccon1	3.800
C-C	[CH2]C(C)(C)CSC1CCC2CCCNC21 + [CH2]c1ccon1	3.610
C-C	[CH2]CC(C)(C)CSC1CCC2CCCNC21 + [c]1ccon1	4.839
C-C	C[C](C)CCc1ccon1 + [CH2]SC1CCC2CCCNC21	3.427
C-S	[CH2]C(C)(C)CCc1ccon1 + [S]C1CCC2CCCNC12	3.257
C-S	CC(C)(C[S])CCc1ccon1 + [CH]1CCC2CCCNC12	3.193
C-H	CC(C)([CH]Cc1ccon1)CSC1CCC2CCCNC21 + [H]	4.355
C-H	CC(C)(C[CH]c1ccon1)CSC1CCC2CCCNC21 + [H]	3.915
C-H	CC(C)(CCc1[c]con1)CSC1CCC2CCCNC21 + [H]	5.326
C-H	CC(C)(CCc1c[c]on1)CSC1CCC2CCCNC21 + [H]	5.136
C-H	CC(C)([CH]SC1CCC2CCCNC21)CCc1ccon1 + [H]	4.050
C-H	CC(C)(CCc1ccon1)CS[C]1CCC2CCCNC12 + [H]	4.099
C-H	CC(C)(CCc1ccon1)CSC1[CH]CC2CCCNC21 + [H]	4.256
C-H	CC(C)(CCc1ccon1)CSC1C[CH]C2CCCNC21 + [H]	4.345
C-H	CC(C)(CCc1ccon1)CSC1CC[C]2CCCNC21 + [H]	4.194
C-H	CC(C)(CCc1ccon1)CSC1CCC2[CH]CCNC21 + [H]	4.400
C-H	CC(C)(CCc1ccon1)CSC1CCC2C[CH]CNC21 + [H]	4.442
C-H	CC(C)(CCc1ccon1)CSC1CCC2CC[CH]NC21 + [H]	4.000
N-H	CC(C)(CCc1ccon1)CSC1CCC2CCC[N]C21 + [H]	4.082
C-H	CC(C)(CCc1ccon1)CSC1CCC2CCCN[C]21 + [H]	3.961

C#CCC(=O)Nc1cccc(C(N)=O)c1:

bond	radicals formed	bond dissociation enthalpy (eV)
C-C	[C]#C + [CH2]C(=O)Nc1cccc(C(N)=O)c1	5.281
C-C	C#C[CH2] + NC(=O)c1cccc(N[C]=O)c1	3.363
C-N	C#CC[C]=O + [NH]c1cccc(C(N)=O)c1	3.797
C-N	C#CCC([NH])=O + NC(=O)c1c[c]ccc1	4.943
C-C	C#CCC(=O)Nc1c[c]ccc1 + N[C]=O	4.390
C-N	C#CCC(=O)Nc1cccc([C]=O)c1 + [NH2]	4.282
C-H	[C]#CCC(=O)Nc1cccc(C(N)=O)c1 + [H]	5.798
C-H	C#C[CH]C(=O)Nc1cccc(C(N)=O)c1 + [H]	3.745
N-H	C#CCC(=O)[N]c1cccc(C(N)=O)c1 + [H]	4.302
C-H	C#CCC(=O)Nc1[c]ccc(C(N)=O)c1 + [H]	4.919
C-H	C#CCC(=O)Nc1c[c]cc(C(N)=O)c1 + [H]	4.900
C-H	C#CCC(=O)Nc1cc[c]c(C(N)=O)c1 + [H]	4.846
N-H	C#CCC(=O)Nc1cccc(C([NH])=O)c1 + [H]	4.818
C-H	C#CCC(=O)Nc1[c]c(C(N)=O)ccc1 + [H]	4.788

CN1CCC(N)CC1=O:

bond	radicals formed	bond dissociation enthalpy (eV)
C-N	[CH3] + NC1CC[N]C(=O)C1	3.977
C-N	CN1CC[CH]CC1=O + [NH2]	3.756
C-H	[CH2]N1CCC(N)CC1=O + [H]	4.058
C-H	CN1[CH]CC(N)CC1=O + [H]	3.942
C-H	CN1C[CH]C(N)CC1=O + [H]	4.347
C-H	CN1CC[C](N)CC1=O + [H]	3.960
N-H	CN1CCC([NH])CC1=O + [H]	4.374
C-H	CN1CCC(N)[CH]C1=O + [H]	4.148